Computed bonds broken and formed (gas phase, 298.15 K, bond dissociation enthalpies in kJ/mol, machine-learned potential, ±3 kJ/mol)

COC(=O)CNC(=O)c1cccc(OC)c1 + hydrogen ([H][H]) -> methyl formate (COC=O) + CNC(=O)c1cccc(OC)c1: ΔH -6 kJ/mol
  broken: C-C in COC(=O)CNC(=O)c1cccc(OC)c1 365, H-H in hydrogen ([H][H]) 435
  formed: C-H in methyl formate (COC=O) 416, C-H in CNC(=O)c1cccc(OC)c1 390

COC(=O)c1cccc(C(=O)NCS(C)(=O)=O)c1 + chloromethane (CCl) -> dimethyl sulfone (CS(C)(=O)=O) + COC(=O)c1cccc(C(=O)NCCl)c1: ΔH -2 kJ/mol
  broken: S-C in COC(=O)c1cccc(C(=O)NCS(C)(=O)=O)c1 274, C-Cl in chloromethane (CCl) 350
  formed: S-C in dimethyl sulfone (CS(C)(=O)=O) 302, C-Cl in COC(=O)c1cccc(C(=O)NCCl)c1 324

COC(=O)c1cccc(C(=O)NCS)c1 + hydrogen ([H][H]) -> COC(=O)c1cccc(C(N)=O)c1 + methanethiol (CS): ΔH -52 kJ/mol
  broken: N-C in COC(=O)c1cccc(C(=O)NCS)c1 375, H-H in hydrogen ([H][H]) 435
  formed: N-H in COC(=O)c1cccc(C(N)=O)c1 465, C-H in methanethiol (CS) 397

COC(=O)c1cccc(C(=O)NCSC)c1 + hydrogen ([H][H]) -> CSCNC(=O)c1cccc(C=O)c1 + methanol (CO): ΔH 38 kJ/mol
  broken: C-O in COC(=O)c1cccc(C(=O)NCSC)c1 423, H-H in hydrogen ([H][H]) 435
  formed: C-H in CSCNC(=O)c1cccc(C=O)c1 382, O-H in methanol (CO) 438